**Effects of one substituent, computed (isolated molecules, 298.15 K, ±0.5 kcal/mol)**

Bond dissociation enthalpy

substituent	molecule	product	bond dissociation enthalpy (kcal/mol)
tert-butyl	COC(=O)C1CN(C(C)(C)C)CCO1	COC(=O)C1[CH]N(C(C)(C)C)CCO1 + [H]	92.2
H	COC(=O)C1CNCCO1	COC(=O)C1[CH]NCCO1 + [H]	92.2
vinyl	C=CN1CCOC(C(=O)OC)C1	C=CN1[CH]C(C(=O)OC)OCC1 + [H]	92.7
phenyl	COC(=O)C1CN(c2ccccc2)CCO1	COC(=O)C1[CH]N(c2ccccc2)CCO1 + [H]	92.7
isopropyl	COC(=O)C1CN(C(C)C)CCO1	COC(=O)C1[CH]N(C(C)C)CCO1 + [H]	92.8
dimethylamino	COC(=O)C1CN(N(C)C)CCO1	COC(=O)C1[CH]N(N(C)C)CCO1 + [H]	93.0
aminomethyl	COC(=O)C1CN(CN)CCO1	COC(=O)C1[CH]N(CN)CCO1 + [H]	93.1
acetyl	COC(=O)C1CN(C(C)=O)CCO1	COC(=O)C1[CH]N(C(C)=O)CCO1 + [H]	93.3
benzyl	COC(=O)C1CN(Cc2ccccc2)CCO1	COC(=O)C1[CH]N(Cc2ccccc2)CCO1 + [H]	93.5
carbamoyl	COC(=O)C1CN(C(N)=O)CCO1	COC(=O)C1[CH]N(C(N)=O)CCO1 + [H]	93.7
ethyl	CCN1CCOC(C(=O)OC)C1	CCN1[CH]C(C(=O)OC)OCC1 + [H]	93.8
methyl	COC(=O)C1CN(C)CCO1	COC(=O)C1[CH]N(C)CCO1 + [H]	93.8
amino	COC(=O)C1CN(N)CCO1	COC(=O)C1[CH]N(N)CCO1 + [H]	93.9
methylthio	COC(=O)C1CN(SC)CCO1	COC(=O)C1[CH]N(SC)CCO1 + [H]	94.0
carboxy	COC(=O)C1CN(C(=O)O)CCO1	COC(=O)C1[CH]N(C(=O)O)CCO1 + [H]	94.0
nitro	COC(=O)C1CN([N+](=O)[O-])CCO1	COC(=O)C1[CH]N([N+](=O)[O-])CCO1 + [H]	94.0
cyclopropyl	COC(=O)C1CN(C2CC2)CCO1	COC(=O)C1[CH]N(C2CC2)CCO1 + [H]	94.2
mercapto	COC(=O)C1CN(S)CCO1	COC(=O)C1[CH]N(S)CCO1 + [H]	94.5
methoxycarbonyl	COC(=O)C1CN(C(=O)OC)CCO1	COC(=O)C1[CH]N(C(=O)OC)CCO1 + [H]	94.6
hydroxymethyl	COC(=O)C1CN(CO)CCO1	COC(=O)C1[CH]N(CO)CCO1 + [H]	95.2
ethynyl	C#CN1CCOC(C(=O)OC)C1	C#CN1[CH]C(C(=O)OC)OCC1 + [H]	95.4
formyl	COC(=O)C1CN(C=O)CCO1	COC(=O)C1[CH]N(C=O)CCO1 + [H]	95.4
cyano	COC(=O)C1CN(C#N)CCO1	COC(=O)C1[CH]N(C#N)CCO1 + [H]	95.6
trifluoromethyl	COC(=O)C1CN(C(F)(F)F)CCO1	COC(=O)C1[CH]N(C(F)(F)F)CCO1 + [H]	96.2
acetamido	COC(=O)C1CN(NC(C)=O)CCO1	COC(=O)C1[CH]N(NC(C)=O)CCO1 + [H]	96.4
methoxy	COC(=O)C1CN(OC)CCO1	COC(=O)C1[CH]N(OC)CCO1 + [H]	96.4
hydroxy	COC(=O)C1CN(O)CCO1	COC(=O)C1[CH]N(O)CCO1 + [H]	96.6
acetoxy	COC(=O)C1CN(OC(C)=O)CCO1	COC(=O)C1[CH]N(OC(C)=O)CCO1 + [H]	97.2

Loss of hydrogen from the alcohol

substituent	molecule	product	reaction enthalpy (kcal/mol)
tert-butyl	COCC(O)CC(C)(C)C	COCC(=O)CC(C)(C)C + [H][H]	16.4
aminomethyl	COCC(O)CCN	COCC(=O)CCN + [H][H]	16.5
methyl	CCC(O)COC	CCC(=O)COC + [H][H]	16.8
isopropyl	COCC(O)CC(C)C	COCC(=O)CC(C)C + [H][H]	16.9
methylthio	COCC(O)CSC	COCC(=O)CSC + [H][H]	17.0
ethyl	CCCC(O)COC	CCCC(=O)COC + [H][H]	17.0
H	COCC(C)O	COCC(C)=O + [H][H]	17.1
benzyl	COCC(O)CCc1ccccc1	COCC(=O)CCc1ccccc1 + [H][H]	17.2
phenyl	COCC(O)Cc1ccccc1	COCC(=O)Cc1ccccc1 + [H][H]	17.5
amino	COCC(O)CN	COCC(=O)CN + [H][H]	17.5
vinyl	C=CCC(O)COC	C=CCC(=O)COC + [H][H]	17.8
cyclopropyl	COCC(O)CC1CC1	COCC(=O)CC1CC1 + [H][H]	17.8
acetamido	COCC(O)CNC(C)=O	COCC(=O)CNC(C)=O + [H][H]	18.1
mercapto	COCC(O)CS	COCC(=O)CS + [H][H]	18.2
acetyl	COCC(O)CC(C)=O	COCC(=O)CC(C)=O + [H][H]	18.3
acetoxy	COCC(O)COC(C)=O	COCC(=O)COC(C)=O + [H][H]	18.3
formyl	COCC(O)CC=O	COCC(=O)CC=O + [H][H]	18.6
methoxycarbonyl	COCC(O)CC(=O)OC	COCC(=O)CC(=O)OC + [H][H]	18.8
carbamoyl	COCC(O)CC(N)=O	COCC(=O)CC(N)=O + [H][H]	18.9
carboxy	COCC(O)CC(=O)O	COCC(=O)CC(=O)O + [H][H]	19.0
dimethylamino	COCC(O)CN(C)C	COCC(=O)CN(C)C + [H][H]	19.3
methylsulfonyl	COCC(O)CS(C)(=O)=O	COCC(=O)CS(C)(=O)=O + [H][H]	19.4
ethynyl	C#CCC(O)COC	C#CCC(=O)COC + [H][H]	19.5
methoxy	COCC(O)COC	COCC(=O)COC + [H][H]	19.5
trifluoromethyl	COCC(O)CC(F)(F)F	COCC(=O)CC(F)(F)F + [H][H]	19.7
cyano	COCC(O)CC#N	COCC(=O)CC#N + [H][H]	20.0
bromo	COCC(O)CBr	COCC(=O)CBr + [H][H]	20.0
fluoro	COCC(O)CF	COCC(=O)CF + [H][H]	20.6
nitro	COCC(O)C[N+](=O)[O-]	COCC(=O)C[N+](=O)[O-] + [H][H]	20.6
chloro	COCC(O)CCl	COCC(=O)CCl + [H][H]	20.8